# Computed bond dissociation enthalpy by substituent (isolated molecules, 298.15 K, from a machine-learned potential, ±0.5 kcal/mol)

| substituent | molecule | product | bond dissociation enthalpy (kcal/mol) |
| --- | --- | --- | --- |
| silyl | Cc1ccc(CC(F)[SiH3])cc1 | Cc1ccc(C[C](F)[SiH3])cc1 + [H] | 93.1 |
| allyl | C=CCC(F)Cc1ccc(C)cc1 | C=CC[C](F)Cc1ccc(C)cc1 + [H] | 98.4 |
| aminomethyl | Cc1ccc(CC(F)CN)cc1 | Cc1ccc(C[C](F)CN)cc1 + [H] | 98.6 |
| methoxymethyl | COCC(F)Cc1ccc(C)cc1 | COC[C](F)Cc1ccc(C)cc1 + [H] | 98.8 |
| methoxy | COC(F)Cc1ccc(C)cc1 | CO[C](F)Cc1ccc(C)cc1 + [H] | 99.2 |
| propargyl | C#CCC(F)Cc1ccc(C)cc1 | C#CC[C](F)Cc1ccc(C)cc1 + [H] | 99.2 |
| H | Cc1ccc(CCF)cc1 | Cc1ccc(C[CH]F)cc1 + [H] | 99.9 |
| trifluoromethoxy | Cc1ccc(CC(F)OC(F)(F)F)cc1 | Cc1ccc(C[C](F)OC(F)(F)F)cc1 + [H] | 102.0 |

| substituent | molecule | product | bond dissociation enthalpy (kcal/mol) |
| --- | --- | --- | --- |
| vinyl | C=Cc1cnc(S(C)(=O)=O)cn1 | C=Cc1[c]nc(S(C)(=O)=O)cn1 + [H] | 107.6 |
| methylthio | CSc1cnc(S(C)(=O)=O)cn1 | CSc1[c]nc(S(C)(=O)=O)cn1 + [H] | 108.1 |
| cyclopropyl | CS(=O)(=O)c1cnc(C2CC2)cn1 | CS(=O)(=O)c1cnc(C2CC2)[c]n1 + [H] | 108.1 |
| hydroxymethyl | CS(=O)(=O)c1cnc(CO)cn1 | CS(=O)(=O)c1cnc(CO)[c]n1 + [H] | 108.2 |
| acetoxy | CC(=O)Oc1cnc(S(C)(=O)=O)cn1 | CC(=O)Oc1[c]nc(S(C)(=O)=O)cn1 + [H] | 109.2 |
| hydroxy | CS(=O)(=O)c1cnc(O)cn1 | CS(=O)(=O)c1cnc(O)[c]n1 + [H] | 109.6 |
| cyano | CS(=O)(=O)c1cnc(C#N)cn1 | CS(=O)(=O)c1cnc(C#N)[c]n1 + [H] | 110.0 |
| formyl | CS(=O)(=O)c1cnc(C=O)cn1 | CS(=O)(=O)c1cnc(C=O)[c]n1 + [H] | 110.4 |

| substituent | molecule | product | bond dissociation enthalpy (kcal/mol) |
| --- | --- | --- | --- |
| 2-thienyl | O=CCC(Br)c1cccs1 | [CH2]C=O + Br[CH]c1cccs1 | 67.7 |
| methylthio | CSC(Br)CC=O | CS[CH]Br + [CH2]C=O | 75.5 |
| methyl | CC(Br)CC=O | C[CH]Br + [CH2]C=O | 81.6 |
| ethyl | CCC(Br)CC=O | CC[CH]Br + [CH2]C=O | 81.9 |
| H | O=CCCBr | [CH2]C=O + [CH2]Br | 82.4 |
| difluoromethyl | O=CCC(Br)C(F)F | [CH2]C=O + FC(F)[CH]Br | 83.0 |
| trifluoromethoxy | O=CCC(Br)OC(F)(F)F | [CH2]C=O + FC(F)(F)O[CH]Br | 83.5 |